**Computed vibrations (isolated molecules, harmonic)**

C[C@H](N)C[S@](C)=O, C4H11NOS

Harmonic vibrations (cm^-1): 53, 101, 146, 211, 234, 256, 270, 321, 356, 385, 454, 471, 703, 721, 832, 878, 902, 950, 974, 983, 1044, 1068, 1116, 1169, 1205, 1254, 1287, 1333, 1392, 1408, 1420, 1436, 1456, 1474, 1499, 1507, 1663, 3000, 3036, 3038, 3043, 3110, 3113, 3126, 3148, 3160, 3494, 3578
Zero-point energy: 96.9 kcal/mol
Entropy at 298.15 K (vibrations below 60 cm^-1 counted as 60): 390.7 J/(mol K)
Rotational constants (GHz): 4.090, 1.212, 1.158

O=C(O)C/C=C/[C@H](O)Br, C5H7BrO3

Harmonic vibrations (cm^-1): 31, 36, 79, 114, 181, 262, 282, 304, 372, 438, 468, 521, 596, 647, 659, 708, 820, 896, 930, 988, 1002, 1120, 1155, 1168, 1197, 1212, 1293, 1308, 1330, 1340, 1420, 1442, 1459, 1724, 1819, 3043, 3108, 3140, 3179, 3187, 3772, 3790
Zero-point energy: 75.1 kcal/mol
Entropy at 298.15 K (vibrations below 60 cm^-1 counted as 60): 425.2 J/(mol K)
Rotational constants (GHz): 2.547, 0.377, 0.363

O=C(O)C/C=C\[C@H](O)Br, C5H7BrO3

Harmonic vibrations (cm^-1): 26, 54, 141, 162, 198, 226, 317, 367, 428, 456, 566, 575, 626, 678, 732, 762, 770, 890, 908, 981, 1003, 1027, 1137, 1172, 1204, 1246, 1282, 1318, 1357, 1360, 1426, 1465, 1498, 1702, 1836, 3099, 3134, 3156, 3170, 3187, 3705, 3775
Zero-point energy: 75.9 kcal/mol
Entropy at 298.15 K (vibrations below 60 cm^-1 counted as 60): 410.3 J/(mol K)
Rotational constants (GHz): 2.259, 0.543, 0.509

C[C@H](CCC(=O)O)c1ccc(C(F)(F)F)c(C#N)c1, C13H12F3NO2

Harmonic vibrations (cm^-1): 18, 18, 37, 42, 58, 110, 116, 122, 134, 155, 205, 236, 248, 255, 287, 314, 346, 381, 384, 443, 458, 496, 499, 517, 541, 544, 587, 589, 626, 643, 656, 668, 710, 769, 769, 815, 847, 868, 918, 927, 930, 992, 996, 1029, 1064, 1095, 1107, 1131, 1154, 1170, 1185, 1195, 1211, 1217, 1249, 1277, 1295, 1321, 1328, 1343, 1352, 1385, 1396, 1416, 1432, 1453, 1466, 1484, 1505, 1506, 1544, 1623, 1657, 1813, 2285, 3036, 3041, 3056, 3070, 3091, 3100, 3114, 3124, 3184, 3193, 3223, 3771
Zero-point energy: 145.8 kcal/mol
Entropy at 298.15 K (vibrations below 60 cm^-1 counted as 60): 574.5 J/(mol K)
Rotational constants (GHz): 0.634, 0.195, 0.176

C=C[C@H]([SiH3])OC/C=C/c1ccccc1, C12H16OSi

Harmonic vibrations (cm^-1): 13, 22, 38, 70, 98, 117, 144, 160, 168, 205, 272, 281, 285, 340, 398, 408, 474, 518, 531, 589, 621, 628, 653, 674, 702, 756, 830, 837, 843, 856, 928, 930, 938, 943, 958, 963, 987, 990, 996, 1006, 1011, 1019, 1021, 1051, 1066, 1099, 1137, 1152, 1174, 1201, 1202, 1233, 1251, 1308, 1314, 1325, 1338, 1351, 1366, 1422, 1442, 1485, 1518, 1534, 1627, 1651, 1679, 1712, 2247, 2260, 2274, 2965, 2983, 3053, 3138, 3146, 3156, 3170, 3173, 3182, 3192, 3200, 3209, 3246
Zero-point energy: 152.2 kcal/mol
Entropy at 298.15 K (vibrations below 60 cm^-1 counted as 60): 518.2 J/(mol K)
Rotational constants (GHz): 1.618, 0.198, 0.185

C=C[C@H]([SiH3])OC/C=C\c1ccccc1, C12H16OSi

Harmonic vibrations (cm^-1): 24, 46, 58, 95, 98, 103, 133, 169, 189, 239, 262, 298, 349, 370, 412, 433, 464, 488, 575, 579, 617, 625, 660, 682, 712, 737, 791, 820, 826, 863, 925, 938, 946, 952, 955, 964, 968, 991, 994, 1006, 1008, 1018, 1022, 1049, 1071, 1093, 1106, 1144, 1173, 1199, 1212, 1239, 1263, 1302, 1318, 1329, 1332, 1355, 1379, 1442, 1457, 1480, 1504, 1532, 1623, 1650, 1678, 1693, 2251, 2258, 2264, 2988, 3059, 3111, 3135, 3141, 3148, 3166, 3172, 3182, 3191, 3199, 3208, 3231
Zero-point energy: 152.6 kcal/mol
Entropy at 298.15 K (vibrations below 60 cm^-1 counted as 60): 509.4 J/(mol K)
Rotational constants (GHz): 1.001, 0.381, 0.339